## Geometry and vibrations, computed (gas phase, Å, at the energy minimum)

### C=C(C)/C(CCC(C)=O)=N\O, C8H13NO2

Frequencies (harmonic, cm-1): 32, 46, 51, 76, 148, 167, 185, 205, 222, 262, 296, 314, 388, 395, 434, 478, 518, 595, 613, 641, 711, 756, 770, 860, 921, 947, 951, 981, 994, 1032, 1041, 1070, 1085, 1153, 1195, 1224, 1258, 1332, 1374, 1381, 1402, 1409, 1417, 1446, 1460, 1465, 1474, 1484, 1486, 1505, 1679, 1716, 1778, 3037, 3040, 3042, 3048, 3086, 3108, 3112, 3113, 3138, 3144, 3163, 3234, 3847
Zero-point energy: 125.7 kcal/mol
Entropy at 298.15 K (vibrations below 60 cm^-1 counted as 60): 470.1 J/(mol K)
Rotational constants (GHz): 1.842, 0.660, 0.615

24
C=C(C)/C(CCC(C)=O)=N\O C8H13NO2
H 2.71 -1.68 1.37
H 0.14 0.68 2.99
H 2.35 0.13 -0.40
H -0.97 3.05 -1.01
H -3.77 1.01 0.30
H 2.41 -3.35 0.83
H 0.49 1.13 -1.84
C 0.34 0.25 -1.22
C -1.68 1.31 -0.05
H -2.71 0.32 1.54
C -2.83 0.50 0.47
H -2.80 2.96 -0.72
O -0.43 0.93 2.26
O 0.44 -2.46 -0.49
H 2.14 -0.67 -1.96
C -0.33 0.69 0.05
C 2.60 -2.33 0.51
C -1.82 2.50 -0.63
C 1.46 -1.82 -0.33
C 1.66 -0.47 -0.99
H -2.86 -0.48 -0.02
H -0.35 -0.40 -1.76
N 0.29 0.47 1.15
H 3.53 -2.28 -0.06

### C#Cc1nc2c(c(O)c1F)O[C@H](OC(F)(F)F)[C@@H](C(F)(F)F)CC2, C13H8F7NO3

Frequencies (harmonic, cm-1): 25, 32, 48, 54, 73, 82, 113, 120, 145, 147, 164, 185, 200, 228, 272, 292, 300, 309, 343, 380, 396, 418, 422, 437, 439, 459, 479, 500, 520, 532, 559, 573, 585, 596, 619, 634, 650, 669, 671, 681, 693, 704, 727, 747, 788, 832, 868, 904, 930, 950, 1018, 1057, 1072, 1075, 1117, 1129, 1150, 1174, 1191, 1214, 1236, 1241, 1267, 1277, 1287, 1297, 1315, 1332, 1340, 1356, 1374, 1404, 1416, 1419, 1447, 1474, 1493, 1508, 1521, 1627, 1661, 2178, 3053, 3070, 3078, 3094, 3113, 3124, 3462, 3772
Zero-point energy: 130.0 kcal/mol
Entropy at 298.15 K (vibrations below 60 cm^-1 counted as 60): 618.8 J/(mol K)
Rotational constants (GHz): 0.363, 0.172, 0.130

32
C#Cc1nc2c(c(O)c1F)O[C@H](OC(F)(F)F)[C@@H](C(F)(F)F)CC2 C13H8F7NO3
C 1.04 -3.10 -0.34
O -1.05 -1.75 2.30
C -0.06 1.78 -0.75
C 0.14 -3.03 0.72
C 1.47 1.75 -0.69
H 1.97 0.17 -2.06
F -0.11 3.41 -2.44
O -1.97 0.93 0.39
F -3.11 2.54 1.41
C -0.54 3.14 -1.21
C 1.31 -0.80 -0.34
C 0.40 -0.68 0.71
F -1.87 3.24 -1.23
N 1.60 -2.00 -0.86
F -4.01 0.63 1.01
F -0.40 -4.14 1.23
H -0.43 1.06 -1.49
C -2.89 1.23 1.32
H 1.79 2.09 0.29
F -0.09 4.12 -0.40
F -2.52 0.83 2.55
O 0.11 0.53 1.34
H -1.16 -0.82 2.55
H 1.91 -6.40 -1.76
C 1.38 -4.37 -0.90
C 1.66 -5.45 -1.35
C -0.19 -1.81 1.27
H -0.71 2.33 1.24
H 1.88 2.44 -1.42
H 3.07 0.30 -0.71
C 2.02 0.36 -0.99
C -0.66 1.45 0.61

### CO/C(CCc1ccccc1)=N/CCC(C)=O, C14H19NO2

Frequencies (harmonic, cm-1): 22, 31, 54, 64, 73, 82, 99, 121, 126, 134, 184, 196, 219, 274, 306, 347, 352, 396, 409, 442, 476, 482, 492, 565, 580, 627, 629, 691, 713, 750, 760, 779, 791, 862, 868, 918, 943, 946, 956, 966, 989, 1006, 1018, 1023, 1050, 1065, 1099, 1105, 1112, 1118, 1170, 1180, 1185, 1192, 1199, 1220, 1226, 1229, 1240, 1307, 1321, 1329, 1337, 1350, 1372, 1384, 1391, 1417, 1460, 1475, 1476, 1485, 1486, 1487, 1489, 1499, 1510, 1513, 1533, 1630, 1652, 1740, 1766, 3036, 3043, 3049, 3050, 3052, 3071, 3075, 3098, 3103, 3114, 3129, 3136, 3160, 3162, 3166, 3172, 3182, 3194, 3204
Zero-point energy: 192.6 kcal/mol
Entropy at 298.15 K (vibrations below 60 cm^-1 counted as 60): 566.7 J/(mol K)
Rotational constants (GHz): 0.594, 0.383, 0.298

36
CO/C(CCc1ccccc1)=N/CCC(C)=O C14H19NO2
C -2.24 -1.11 -1.06
C -1.31 0.14 2.41
C 1.79 0.58 0.15
O 3.28 -1.28 0.14
H -2.62 -2.12 -1.22
C -1.45 2.87 -2.36
C -1.26 -0.78 -2.20
C -0.43 -0.85 2.84
H -0.43 -1.48 -2.18
C 2.83 -0.33 0.74
H -0.62 3.13 -3.01
H 2.43 0.07 2.81
H 2.29 0.35 -1.92
H -2.59 0.82 0.82
H 0.02 -0.79 3.82
H 1.17 -0.85 -1.31
H -3.09 -0.43 -1.13
H -1.77 -0.89 -3.15
H 3.99 -0.74 2.49
H 0.90 0.53 0.79
H 2.14 1.62 0.20
H 0.56 -2.68 2.31
C -0.13 -1.91 1.99
C -0.76 0.63 -2.10
H -1.18 3.12 -1.34
H -1.55 0.97 3.06
C 1.42 0.21 -1.28
O -1.75 1.48 -2.46
C -1.62 -1.02 0.30
C -0.72 -1.99 0.74
H -0.48 -2.83 0.09
C -1.90 0.05 1.15
N 0.36 1.09 -1.73
H -2.35 3.39 -2.66
C 3.29 0.01 2.14
H 3.77 0.99 2.14

### CO/C(CCc1ccccc1)=N\CCC(C)=O, C14H19NO2

Frequencies (harmonic, cm-1): 18, 27, 30, 44, 51, 70, 100, 114, 140, 174, 183, 207, 224, 255, 281, 352, 366, 385, 388, 412, 485, 508, 515, 578, 589, 607, 619, 629, 712, 766, 776, 781, 784, 860, 864, 919, 934, 965, 966, 988, 989, 1008, 1020, 1040, 1047, 1055, 1083, 1092, 1108, 1131, 1169, 1176, 1180, 1194, 1196, 1203, 1229, 1244, 1251, 1259, 1269, 1333, 1358, 1369, 1370, 1383, 1394, 1410, 1470, 1474, 1479, 1482, 1484, 1485, 1486, 1490, 1512, 1518, 1531, 1631, 1652, 1735, 1772, 3030, 3032, 3036, 3042, 3052, 3054, 3079, 3091, 3108, 3109, 3119, 3121, 3158, 3158, 3158, 3181, 3191, 3204, 3224
Zero-point energy: 192.4 kcal/mol
Entropy at 298.15 K (vibrations below 60 cm^-1 counted as 60): 569.7 J/(mol K)
Rotational constants (GHz): 0.510, 0.376, 0.258

36
CO/C(CCc1ccccc1)=N\CCC(C)=O C14H19NO2
H -2.86 0.45 -3.69
H 0.46 0.30 4.04
H 2.73 2.09 1.03
H 4.47 2.00 -0.74
H -1.20 -0.18 4.49
O -0.47 2.15 2.58
H 4.48 0.13 -2.36
H -2.24 -1.18 -3.39
H 0.31 -1.95 0.54
C 2.75 -0.82 -1.51
C -1.36 -0.46 -0.93
C -2.36 0.88 0.69
C 3.72 1.23 -0.68
N -1.44 -0.18 0.30
H -0.46 -0.88 3.06
H -1.04 -2.44 -1.60
H 1.15 -2.80 -0.76
O -2.14 0.21 -1.83
C -1.09 1.13 2.81
C -0.44 -1.54 -1.43
C -2.46 0.91 2.21
C 1.77 -0.78 -0.51
C 2.75 1.27 0.32
H -3.35 0.74 0.25
C 1.79 0.28 0.40
H 1.02 0.33 1.16
C -0.52 0.03 3.66
C 3.72 0.18 -1.59
C -2.07 -0.12 -3.21
H -3.11 1.73 2.52
H -2.89 -0.03 2.57
H -1.98 1.85 0.34
H -1.11 0.18 -3.64
H -0.03 -1.26 -2.40
C 0.71 -1.85 -0.47
H 2.76 -1.64 -2.21